Computed bond lengths and angles (gas phase, atoms numbered as in the SMILES, hydrogens last)

**COC(=O)[C@]12[C@H](CCCS[C@@H]1Nc1ccccc1)C[C@H]2[Si](C)(C)C**

bond	length (Å)
C1-O2	1.434
O2-C3	1.347
C3=O4	1.205
C3-C5	1.515
C5-C6	1.564
C6-C7	1.520
C7-C8	1.529
C8-C9	1.521
C9-S10	1.816
S10-C11	1.854
C11-N12	1.428
N12-C13	1.394
C13:C14	1.401
C14:C15	1.385
C15:C16	1.393
C16:C17	1.388
C17:C18	1.392
C6-C19	1.543
C19-C20	1.557
C20-Si21	1.883
Si21-C22	1.870
Si21-C23	1.868
Si21-C24	1.870
C11-C5	1.530
C18:C13	1.397
C20-C5	1.573

angle	value (degrees)
C1-O2-C3	114.6
O2-C3-O4	122.0
O2-C3-C5	112.1
O4-C3-C5	125.8
C3-C5-C6	113.2
C3-C5-C11	112.8
C3-C5-C20	115.0
C6-C5-C11	113.8
C6-C5-C20	89.5
C11-C5-C20	110.5
C5-C6-C7	118.9
C5-C6-C19	90.1
C7-C6-C19	115.1
C6-C7-C8	114.9

**COC(=O)[C@]12[C@@H](CCCS[C@H]1Nc1ccccc1)C[C@H]2[Si](C)(C)C**

bond	length (Å)
C1-O2	1.431
O2-C3	1.347
C3=O4	1.205
C3-C5	1.512
C5-C6	1.551
C6-C7	1.519
C7-C8	1.534
C8-C9	1.531
C9-S10	1.818
S10-C11	1.833
C11-N12	1.446
N12-C13	1.405
C13:C14	1.397
C14:C15	1.389
C15:C16	1.390
C16:C17	1.390
C17:C18	1.389
C6-C19	1.540
C19-C20	1.556
C20-Si21	1.878
Si21-C22	1.869
Si21-C23	1.871
Si21-C24	1.870
C11-C5	1.530
C18:C13	1.396
C20-C5	1.575

angle	value (degrees)
C1-O2-C3	114.6
O2-C3-O4	122.6
O2-C3-C5	111.2
O4-C3-C5	126.2
C3-C5-C6	113.7
C3-C5-C11	110.4
C3-C5-C20	110.1
C6-C5-C11	116.2
C6-C5-C20	87.3
C11-C5-C20	117.4
C5-C6-C7	123.3
C5-C6-C19	89.0
C7-C6-C19	121.6
C6-C7-C8	114.6

**CO[C@]1(OC(F)(F)F)C[C@H](/C=N/c2ccnnc2)CC[C@](O)(F)C1**

bond	length (Å)
C1-O2	1.422
O2-C3	1.397
C3-O4	1.462
O4-C5	1.338
C5-F6	1.329
C5-F7	1.349
C5-F8	1.323
C3-C9	1.526
C9-C10	1.538
C10-C11	1.497
C11=N12	1.273
N12-C13	1.404
C13:C14	1.380
C14:C15	1.391
C15:N16	1.333
N16:N17	1.332
N17:C18	1.329
C10-C19	1.530
C19-C20	1.525
C20-C21	1.513
C21-O22	1.382
C21-F23	1.397
C21-C24	1.526
C24-C3	1.525
C18:C13	1.401

angle	value (degrees)
C1-O2-C3	117.7
O2-C3-O4	109.8
O2-C3-C9	113.3
O2-C3-C24	103.7
O4-C3-C9	100.9
O4-C3-C24	113.2
C9-C3-C24	116.1
C3-O4-C5	122.3
O4-C5-F6	114.4
O4-C5-F7	112.0
O4-C5-F8	108.1
F6-C5-F7	106.8
F6-C5-F8	108.4
F7-C5-F8	107.0

**CO[C@]1(OC(F)(F)F)C[C@H](/C=N/c2ccnnc2)CC[C@@](O)(F)C1**

bond	length (Å)
C1-O2	1.425
O2-C3	1.397
C3-O4	1.458
O4-C5	1.344
C5-F6	1.325
C5-F7	1.331
C5-F8	1.339
C3-C9	1.525
C9-C10	1.526
C10-C11	1.500
C11=N12	1.271
N12-C13	1.403
C13:C14	1.380
C14:C15	1.394
C15:N16	1.329
N16:N17	1.336
N17:C18	1.325
C10-C19	1.541
C19-C20	1.523
C20-C21	1.515
C21-O22	1.377
C21-F23	1.397
C21-C24	1.527
C24-C3	1.522
C18:C13	1.400

angle	value (degrees)
C1-O2-C3	116.3
O2-C3-O4	110.2
O2-C3-C9	112.1
O2-C3-C24	105.1
O4-C3-C9	102.4
O4-C3-C24	111.0
C9-C3-C24	116.1
C3-O4-C5	121.9
O4-C5-F6	107.5
O4-C5-F7	113.8
O4-C5-F8	112.7
F6-C5-F7	108.3
F6-C5-F8	107.4
F7-C5-F8	106.9